# Geometry, computed (isolated molecules, Å, at the energy minimum)

48
C17H28O3
H 3.469 0.684 -2.894
H -4.502 -1.929 -0.276
C 3.264 -0.990 -0.218
H -5.495 -0.106 0.899
H -1.734 0.557 -0.122
H 3.672 3.376 -1.295
H 1.971 -2.306 -1.346
H -4.002 -0.455 -1.073
C 4.167 2.483 -0.938
H 2.522 -0.796 0.565
C 2.660 0.944 -2.202
H 6.039 3.403 -0.720
C 2.583 -1.418 -1.510
H -3.828 0.887 3.675
H 3.344 -1.676 -2.247
H -2.332 1.525 1.914
C -4.087 -0.819 2.391
H 1.533 1.816 -3.485
H 0.606 -1.121 -3.436
H -1.415 1.204 3.353
C 1.749 -0.282 -2.089
H 2.481 1.468 -0.134
H 3.943 -1.763 0.134
C -3.214 0.081 3.266
H -3.583 -1.777 2.255
H -4.012 0.797 0.957
C -0.103 -0.745 -0.419
H -2.863 -0.500 4.122
H -0.076 0.201 1.848
C -2.428 -1.492 -0.046
H -2.333 -2.293 0.691
H 0.034 0.983 -1.582
H 0.342 -1.695 -0.133
O 1.957 2.078 -2.662
C 3.293 1.273 -0.850
H -5.003 -1.046 2.936
O 1.385 -0.559 -3.454
H -1.034 -1.199 2.265
C -1.388 -0.402 0.279
C -4.417 -0.215 1.019
O 4.058 0.166 -0.415
H -2.166 -1.943 -1.005
H 5.959 1.604 -0.277
C -1.083 -0.216 1.785
C 5.461 2.495 -0.627
C -2.007 0.718 2.575
C 0.494 0.036 -1.321
C -3.884 -1.036 -0.154

Structure: C=C[C@@H]1OCC[C@@](O)(/C=C/C2CCCCCCC2)[C@H]1O

27
C8H13N3O3
N -0.426 -0.198 1.193
H 3.429 1.541 -0.815
H -0.612 1.744 0.418
H 0.120 -1.152 -1.968
O -0.885 1.506 -2.676
C -0.752 -0.891 -0.037
H -3.184 0.520 -1.813
O -3.189 -1.227 0.148
H 4.329 0.031 -1.081
H 1.259 1.322 -1.442
C -0.044 -0.314 -1.282
C -2.236 -0.749 -0.410
N -2.311 0.138 -1.482
C -0.947 1.157 1.272
C -0.796 -0.972 2.369
O 2.219 -1.490 -0.416
H -0.328 -1.952 2.313
H -0.502 -1.940 0.096
C 2.277 -0.297 -0.656
H -0.418 -0.460 3.252
C 3.542 0.506 -0.501
H -2.045 1.198 1.321
H 3.835 0.480 0.546
N 1.178 0.392 -1.066
H -0.553 1.626 2.171
C -1.084 0.583 -1.926
H -1.880 -1.101 2.474

Structure: CC(=O)N[C@@H]1C(=O)NC(=O)[C@@H]1N(C)C

42
C14H21N5O2
H -2.293 -1.950 -0.723
C -1.243 -1.594 4.044
N 2.961 2.506 -3.983
N 0.751 0.496 -0.267
H -2.777 -0.604 1.267
H -0.271 -2.093 3.994
H 5.532 0.362 -3.961
C -1.136 -0.209 3.418
C -0.082 0.477 -1.457
N 2.631 0.634 -2.533
C 4.139 2.004 -4.283
C 2.242 1.772 -3.109
H -3.263 -1.980 3.426
C -0.119 1.845 -2.130
C -1.815 -1.122 1.168
H 4.756 2.561 -4.976
O -0.778 1.051 1.435
N 3.822 0.137 -2.860
H -0.378 0.393 3.921
H -1.987 -0.178 -2.126
H -2.086 0.321 3.521
C -2.275 -2.432 3.301
H -0.987 -3.034 1.690
H 0.861 3.215 -3.237
H 1.730 0.511 -0.512
O -1.072 2.590 -2.090
H -2.061 0.786 -0.672
C 4.573 0.798 -3.725
H -2.329 -3.437 3.723
H 1.253 1.448 1.470
C 0.405 1.424 0.776
H -2.692 -3.085 1.283
H 0.398 -0.222 -2.142
H 0.203 2.443 0.427
C -1.938 -2.503 1.817
N 1.018 2.315 -2.807
H -1.502 -1.510 5.100
H 0.195 -0.736 1.810
H -0.571 -1.820 -0.441
C -0.795 -0.285 1.938
C -1.520 -1.289 -0.326
C -1.501 -0.004 -1.165

Structure: O=C(Nc1nccnn1)[C@@H]1CC[C@H]2CCCC[C@@H]2OCN1

42
C14H21N5O2
N 2.960 -4.215 -1.579
H -1.907 0.275 0.693
C -2.150 2.948 2.847
H -0.943 4.342 -0.079
H -0.013 3.575 1.192
H -1.775 4.981 2.197
N -0.155 -0.373 -1.143
H 1.327 -0.852 1.880
H -0.295 0.581 2.889
N 1.924 -4.854 -4.065
C 3.401 -5.261 -2.259
C -1.283 2.249 0.112
C 2.006 -3.524 -2.206
C 1.810 -1.752 -0.465
H 0.689 -1.972 -2.125
H 0.603 1.525 1.723
C 0.468 -0.569 1.274
H -0.264 -1.380 1.370
C 2.886 -5.584 -3.509
C -0.135 0.726 1.818
H 4.176 -5.857 -1.795
O 2.722 -2.056 0.268
H -1.283 1.000 -2.189
C -2.040 4.015 1.766
H -1.198 2.867 3.379
H 1.606 0.336 -0.298
C -1.002 3.611 0.728
H -2.204 2.307 -0.486
O -0.185 2.014 -0.761
C 0.936 -0.520 -0.181
H 0.478 1.138 -2.408
H -3.014 4.139 1.285
H -2.612 0.834 2.967
C -0.314 0.957 -1.683
H 3.232 -6.434 -4.079
H -3.477 1.710 1.718
N 1.448 -2.412 -1.618
N 1.472 -3.801 -3.408
H -1.019 -0.704 -0.741
C -2.504 1.612 2.210
C -1.467 1.152 1.175
H -2.905 3.221 3.585

Structure: O=C(Nc1nccnn1)[C@@H]1CC[C@H]2CCCC[C@H]2OCN1

42
C13H19FN4O5
H -0.856 -0.263 -2.059
C -3.362 0.750 3.406
C 1.157 -1.014 -2.121
H 0.690 1.551 -1.423
H -3.166 -0.311 3.244
H -3.881 0.857 4.355
H -1.179 1.005 3.653
H -4.591 2.129 2.555
H 2.204 -1.931 -0.464
N -4.198 1.230 2.303
N -0.734 1.332 1.241
H 4.810 -2.296 -0.471
O 1.500 -3.342 -2.638
H -3.669 2.074 0.444
C 2.583 0.163 -0.481
H 1.404 -0.316 -2.926
H 5.431 -2.596 -2.119
F 3.560 0.015 0.457
H -2.144 2.467 3.921
H -1.489 -1.323 -0.160
N -0.527 -1.493 -0.417
C -1.930 1.929 1.849
O -0.248 -2.272 -3.545
N -0.768 1.405 0.002
H -1.428 3.732 0.659
H -0.377 -3.154 -3.915
C 3.629 -1.463 -2.025
C -0.059 -0.484 -1.352
C 4.542 -2.526 -1.502
O -2.432 4.226 2.339
C -1.906 3.428 1.607
H 0.018 -1.462 0.437
C 2.374 -1.155 -1.211
O 1.441 0.555 0.220
C 0.380 0.820 -0.667
C -2.057 1.558 3.328
C 0.845 -2.341 -2.767
H 4.003 -3.474 -1.502
O 3.854 -0.821 -3.029
C -3.269 1.412 1.209
H 2.899 0.951 -1.174
H -3.054 0.450 0.739

Structure: CC(=O)[C@@H]1[C@@H](C(=O)O)[C@@H](N)[C@@H](/N=N/[C@]2(C=O)CCNC2)O[C@H]1F